# Geometry (computed, isolated molecules, Å, at the energy minimum)

## NCc1c[nH]c2cc(CO)ccc12, C10H12N2O

Rotational constants (GHz): 1.882, 0.454, 0.380

25
NCc1c[nH]c2cc(CO)ccc12 C10H12N2O
O -2.204 -1.682 -3.467
N -1.495 -0.443 1.650
H -2.115 -1.830 -0.767
C 0.191 0.422 0.450
C 1.282 1.921 2.298
H 2.575 0.567 3.099
H -1.094 0.571 3.489
H -2.303 -0.971 1.921
H 2.951 0.984 1.587
C -0.912 -0.459 0.407
H -0.212 -1.345 -3.963
H 1.370 2.776 1.625
H 0.960 2.317 3.262
H -2.464 -0.758 -3.487
C -0.791 0.416 2.467
C 0.608 -0.092 -1.854
C 0.957 0.602 -0.708
C -1.263 -1.163 -0.742
H 1.799 1.282 -0.717
N 2.627 1.359 2.470
C 0.251 0.972 1.778
C -0.488 -0.975 -1.878
H -0.594 -2.787 -3.024
H 1.186 0.044 -2.759
C -0.821 -1.728 -3.139

## COCCC(=O)/N=C/[S@@](C)=O, C6H11NO3S

Rotational constants (GHz): 1.485, 0.504, 0.414

22
COCCC(=O)/N=C/[S@@](C)=O C6H11NO3S
H -1.086 2.975 0.125
H -3.685 -0.672 -1.314
C -0.870 1.966 -0.226
H -2.592 1.136 0.759
C 3.785 -1.004 0.756
C -2.146 1.148 -0.241
H -0.439 2.015 -1.223
N 1.266 0.798 0.157
O -0.087 1.287 1.934
H 4.775 -1.406 0.557
C -2.913 -1.025 -0.624
S 2.863 -1.125 -0.786
H 3.279 -1.596 1.515
O 2.579 -2.556 -1.029
H -2.869 1.577 -0.941
H 0.561 -1.180 0.071
C 1.350 -0.437 -0.078
O -1.796 -0.162 -0.634
H 3.842 0.044 1.042
H -3.342 -1.097 0.379
C 0.093 1.321 0.743
H -2.570 -2.005 -0.941